Geometry and vibrations (computed, isolated molecules, Å, at the energy minimum)

**COCCO, C3H8O2**

13
COCCO
C 1.5607 -1.0903 0.4715
O 0.8221 -0.0524 -0.1303
C -0.4789 0.0540 0.4102
C -1.1942 1.1214 -0.3776
O -1.2867 0.7733 -1.7445
H 1.0713 -2.0574 0.3253
H 1.6795 -0.9157 1.5448
H 2.5397 -1.1084 0.0017
H -1.0043 -0.9026 0.3121
H -0.4320 0.3231 1.4721
H -2.2117 1.2374 -0.0091
H -0.6691 2.0725 -0.2520
H -0.3962 0.5451 -2.0243

Frequencies (harmonic, cm-1): 94, 144, 231, 281, 371, 421, 550, 852, 917, 1040, 1100, 1135, 1173, 1191, 1209, 1263, 1278, 1386, 1408, 1448, 1482, 1501, 1507, 1510, 1523, 2988, 3000, 3020, 3039, 3057, 3112, 3142, 3820
Zero-point energy: 71.8 kcal/mol
Entropy at 298.15 K (vibrations below 60 cm^-1 counted as 60): 324.8 J/(mol K)
Rotational constants (GHz): 13.095, 2.785, 2.502

**O=[N+]([O-])[C@H](O)Cn1cccc1/C=C/c1nccs1, C11H11N3O3S**

29
O=[N+]([O-])[C@H](O)Cn1cccc1/C=C/c1nccs1
O -4.1650 -2.2672 0.2493
N -3.3122 -1.8616 -0.5257
O -2.8409 -2.4750 -1.4625
C -2.7476 -0.4729 -0.2287
O -2.0626 0.0057 -1.3100
C -1.9236 -0.5977 1.0532
N -0.7646 -1.4364 0.8789
C -0.7684 -2.7905 1.0917
C 0.4773 -3.2822 0.7821
C 1.2677 -2.1895 0.3674
C 0.4888 -1.0454 0.4308
C 0.8123 0.3332 0.1531
C 2.0469 0.7801 -0.1428
C 2.3099 2.1790 -0.4229
N 1.4130 3.1335 -0.4236
C 1.9900 4.3364 -0.7199
C 3.3351 4.3161 -0.9479
S 3.9161 2.7167 -0.7869
H -3.6205 0.1512 -0.0587
H -1.3692 -0.6243 -1.5424
H -1.6186 0.4026 1.3502
H -2.5491 -1.0169 1.8382
H -1.6584 -3.2863 1.4395
H 0.7791 -4.3123 0.8486
H 2.2972 -2.2230 0.0552
H 0.0162 1.0664 0.1651
H 2.8912 0.1036 -0.1771
H 1.3740 5.2207 -0.7594
H 3.9858 5.1361 -1.1947

Frequencies (harmonic, cm-1): 9, 29, 41, 63, 72, 84, 96, 123, 159, 209, 231, 234, 270, 294, 348, 375, 412, 471, 492, 520, 553, 604, 618, 627, 636, 662, 669, 723, 731, 732, 781, 802, 835, 850, 864, 880, 888, 893, 907, 910, 952, 978, 1004, 1049, 1078, 1106, 1114, 1149, 1178, 1227, 1233, 1280, 1308, 1323, 1332, 1338, 1349, 1364, 1390, 1408, 1428, 1441, 1445, 1472, 1487, 1510, 1528, 1580, 1626, 1669, 3090, 3138, 3147, 3177, 3188, 3227, 3246, 3252, 3267, 3271, 3766
Zero-point energy: 135.5 kcal/mol
Entropy at 298.15 K (vibrations below 60 cm^-1 counted as 60): 551.4 J/(mol K)
Rotational constants (GHz): 0.842, 0.175, 0.154

**O=[N+]([O-])[C@H](O)Cn1cccc1/C=C\c1nccs1, C11H11N3O3S**

29
O=[N+]([O-])[C@H](O)Cn1cccc1/C=C\c1nccs1
O 0.4372 3.1903 -2.1880
N -0.0792 2.6276 -1.2310
O 0.1836 2.8218 -0.0626
C -1.1204 1.5524 -1.5736
O -1.8222 1.1788 -0.4767
C -0.3796 0.4379 -2.3209
N 0.6912 -0.1636 -1.5673
C 1.9697 0.3371 -1.5075
C 2.6776 -0.3936 -0.5871
C 1.7951 -1.3661 -0.0551
C 0.5731 -1.2032 -0.6698
C -0.6471 -1.9914 -0.4942
C -1.2700 -2.1295 0.6855
C -0.9361 -1.3015 1.8465
N -0.7312 -0.0103 1.7691
C -0.4312 0.5207 2.9938
C -0.4155 -0.3698 4.0244
S -0.7889 -1.9349 3.4420
H -1.7887 2.0554 -2.2707
H -1.2515 0.8132 0.2402
H -1.1226 -0.3197 -2.5640
H 0.0274 0.8428 -3.2447
H 2.2541 1.1759 -2.1189
H 3.7138 -0.2514 -0.3358
H 2.0195 -2.1226 0.6775
H -1.0266 -2.5499 -1.3433
H -2.0802 -2.8383 0.7939
H -0.2378 1.5781 3.0736
H -0.2136 -0.1862 5.0650

Frequencies (harmonic, cm-1): 30, 45, 58, 72, 80, 94, 127, 161, 163, 207, 240, 292, 305, 340, 389, 464, 481, 504, 536, 560, 590, 614, 623, 643, 651, 668, 720, 732, 734, 761, 781, 798, 817, 842, 875, 886, 887, 897, 908, 912, 948, 974, 1001, 1044, 1085, 1102, 1137, 1158, 1188, 1210, 1223, 1260, 1276, 1319, 1336, 1352, 1361, 1396, 1406, 1413, 1439, 1439, 1458, 1474, 1484, 1516, 1536, 1586, 1620, 1673, 3079, 3106, 3139, 3142, 3186, 3237, 3244, 3254, 3268, 3271, 3321
Zero-point energy: 136.0 kcal/mol
Entropy at 298.15 K (vibrations below 60 cm^-1 counted as 60): 531.7 J/(mol K)
Rotational constants (GHz): 0.667, 0.295, 0.263

**COC(=O)[C@H]1C[C@H]2NCO[C@]2(C(C)(C)C)N1, C11H20N2O3**

36
COC(=O)[C@H]1C[C@H]2NCO[C@]2(C(C)(C)C)N1
C -1.5807 3.6273 1.7708
O -1.3345 2.2153 1.7688
C -1.9805 1.5395 0.8046
O -2.7284 2.0565 0.0164
C -1.7004 0.0555 0.8747
C -1.9208 -0.6536 -0.4945
C -0.8938 -1.7320 -0.2808
N -0.3789 -2.7969 -1.1132
C 0.6542 -3.2699 -0.1932
O 1.1125 -2.1658 0.6418
C 0.3270 -1.0188 0.2972
C 1.2760 -0.0812 -0.5290
C 1.8118 -0.7351 -1.8049
C 2.4780 0.2132 0.3808
C 0.6696 1.2672 -0.9272
N -0.3411 -0.3114 1.3740
H -1.2497 4.0649 0.8322
H -2.6411 3.8237 1.9012
H -1.0088 4.0208 2.6027
H -2.4407 -0.3302 1.5834
H -1.7207 0.0101 -1.3298
H -2.9378 -1.0244 -0.5830
H -1.2622 -2.2673 0.6022
H 0.0569 -2.4231 -1.9447
H 1.5030 -3.6889 -0.7301
H 0.2257 -4.0187 0.4719
H 1.0413 -0.8240 -2.5731
H 2.5981 -0.1042 -2.2222
H 2.2472 -1.7133 -1.6089
H 3.1720 0.8737 -0.1404
H 2.1774 0.7178 1.3007
H 2.9961 -0.7027 0.6522
H 0.3546 1.8482 -0.0617
H 1.4369 1.8514 -1.4375
H -0.1703 1.1753 -1.6126
H 0.1521 0.5010 1.7111

Frequencies (harmonic, cm-1): 42, 63, 71, 116, 148, 168, 185, 213, 236, 258, 273, 290, 298, 317, 324, 364, 367, 379, 390, 409, 441, 490, 512, 536, 589, 629, 651, 674, 728, 782, 813, 836, 878, 910, 923, 946, 948, 952, 959, 961, 1005, 1018, 1038, 1051, 1061, 1078, 1112, 1136, 1154, 1186, 1189, 1194, 1219, 1225, 1247, 1261, 1267, 1268, 1273, 1308, 1322, 1364, 1366, 1388, 1394, 1400, 1426, 1430, 1446, 1479, 1493, 1495, 1496, 1500, 1508, 1509, 1519, 1530, 1534, 1536, 1545, 1797, 2994, 3011, 3026, 3032, 3044, 3059, 3065, 3089, 3096, 3102, 3110, 3115, 3125, 3137, 3142, 3148, 3161, 3182, 3555, 3584
Zero-point energy: 198.2 kcal/mol
Entropy at 298.15 K (vibrations below 60 cm^-1 counted as 60): 515.4 J/(mol K)
Rotational constants (GHz): 0.948, 0.402, 0.350

**COC(=O)[C@H]1C[C@H]2NCO[C@@]2(C(C)(C)C)N1, C11H20N2O3**

36
COC(=O)[C@H]1C[C@H]2NCO[C@@]2(C(C)(C)C)N1
C -1.8694 -4.4499 1.6636
O -0.8759 -3.4449 1.4238
C -1.3581 -2.2884 0.9544
O -2.5285 -2.0747 0.7626
C -0.2494 -1.3193 0.6402
C 0.3190 -1.5813 -0.7644
C 0.7890 -0.2052 -1.2330
N 0.3788 0.0763 -2.6104
C -0.9412 0.6314 -2.4349
O -0.8923 1.4559 -1.2695
C -0.0059 0.8272 -0.3557
C 0.8425 1.9224 0.3188
C -0.0906 2.9189 1.0051
C 1.6872 2.6607 -0.7189
C 1.7552 1.2923 1.3693
N -0.7521 0.0448 0.6342
H -2.4043 -4.6770 0.7453
H -2.5769 -4.1071 2.4134
H -1.3247 -5.3175 2.0165
H 0.5346 -1.4358 1.3903
H 1.1104 -2.3271 -0.7731
H -0.4784 -1.9229 -1.4261
H 1.8656 -0.0969 -1.1364
H 0.9780 0.8032 -2.9833
H -1.2479 1.2432 -3.2777
H -1.6611 -0.1766 -2.2812
H 0.4969 3.6827 1.5164
H -0.7363 3.4087 0.2782
H -0.7142 2.4116 1.7397
H 2.2509 3.4569 -0.2321
H 2.4118 2.0024 -1.2024
H 1.0572 3.1109 -1.4848
H 2.3586 2.0678 1.8414
H 2.4416 0.5634 0.9333
H 1.1671 0.7998 2.1422
H -1.7370 0.0437 0.3953

Frequencies (harmonic, cm-1): 36, 53, 77, 102, 112, 152, 173, 200, 224, 239, 258, 262, 274, 281, 296, 320, 343, 372, 378, 414, 453, 486, 505, 567, 609, 637, 696, 716, 769, 784, 797, 841, 882, 904, 940, 949, 954, 963, 976, 989, 1008, 1035, 1044, 1049, 1063, 1085, 1112, 1129, 1155, 1162, 1180, 1186, 1216, 1224, 1246, 1250, 1269, 1275, 1289, 1302, 1326, 1342, 1367, 1376, 1390, 1394, 1398, 1421, 1460, 1474, 1484, 1485, 1497, 1497, 1499, 1500, 1508, 1509, 1513, 1534, 1538, 1795, 3026, 3029, 3034, 3037, 3054, 3062, 3067, 3095, 3098, 3111, 3116, 3119, 3122, 3131, 3132, 3141, 3150, 3182, 3515, 3525
Zero-point energy: 197.7 kcal/mol
Entropy at 298.15 K (vibrations below 60 cm^-1 counted as 60): 525.8 J/(mol K)
Rotational constants (GHz): 0.969, 0.347, 0.313

**O=C(N[C@H]1CSC[C@@H]1Cc1ccccn1)c1nnnc2c1CCC2, C17H19N5OS**

43
O=C(N[C@H]1CSC[C@@H]1Cc1ccccn1)c1nnnc2c1CCC2
O -0.0741 -0.8304 0.5611
C -0.2557 -0.8007 -0.6493
N 0.0953 0.2167 -1.4513
C 0.6826 1.4299 -0.9149
C 1.3250 2.2293 -2.0349
S -0.0514 3.0707 -2.8877
C -1.2286 2.8136 -1.5106
C -0.4034 2.3322 -0.3172
C 0.1877 3.5226 0.4507
C 1.2070 3.1084 1.4730
C 0.8207 2.4901 2.6630
C 1.7944 2.0787 3.5584
C 3.1286 2.3011 3.2399
C 3.4206 2.9227 2.0347
N 2.4912 3.3191 1.1588
C -0.9115 -1.9551 -1.3517
N -1.1773 -1.8002 -2.6625
N -1.7719 -2.7397 -3.3583
N -2.1409 -3.8911 -2.7929
C -1.8735 -4.0715 -1.5079
C -1.2418 -3.1244 -0.7065
C -1.0904 -3.6306 0.6959
C -1.3309 -5.1477 0.5317
C -2.2196 -5.2989 -0.7173
H -0.1764 0.1603 -2.4231
H 1.4135 1.1414 -0.1603
H 1.8522 1.5908 -2.7400
H 2.0185 2.9563 -1.6190
H -1.9663 2.0722 -1.8108
H -1.7375 3.7519 -1.2987
H -1.0202 1.7354 0.3580
H -0.6341 4.0511 0.9375
H 0.6599 4.2153 -0.2458
H -0.2283 2.3296 2.8709
H 1.5203 1.5938 4.4844
H 3.9245 2.0016 3.9055
H 4.4474 3.1139 1.7505
H -1.8514 -3.1649 1.3259
H -0.1285 -3.3783 1.1312
H -1.7738 -5.5956 1.4175
H -0.3758 -5.6409 0.3516
H -3.2808 -5.2653 -0.4610
H -2.0450 -6.2134 -1.2784

Frequencies (harmonic, cm-1): 13, 22, 24, 31, 56, 66, 69, 105, 106, 134, 142, 187, 200, 227, 251, 266, 289, 308, 367, 379, 394, 409, 456, 477, 499, 513, 532, 551, 580, 616, 621, 636, 638, 652, 662, 715, 748, 757, 767, 778, 790, 817, 841, 855, 863, 882, 898, 903, 905, 918, 924, 959, 975, 983, 996, 1010, 1012, 1020, 1023, 1046, 1052, 1069, 1076, 1093, 1115, 1134, 1150, 1159, 1167, 1187, 1197, 1206, 1212, 1240, 1242, 1256, 1258, 1277, 1278, 1305, 1308, 1319, 1326, 1333, 1338, 1346, 1352, 1369, 1402, 1422, 1470, 1476, 1481, 1485, 1497, 1507, 1509, 1514, 1553, 1573, 1619, 1639, 1642, 1729, 3047, 3048, 3053, 3056, 3065, 3070, 3078, 3097, 3106, 3121, 3123, 3130, 3137, 3140, 3173, 3185, 3199, 3213, 3565
Zero-point energy: 217.8 kcal/mol
Entropy at 298.15 K (vibrations below 60 cm^-1 counted as 60): 629.2 J/(mol K)
Rotational constants (GHz): 0.355, 0.128, 0.101